## Proton affinities, calculated (isolated molecules, 298.15 K, from a machine-learned potential, ±2 kJ/mol)

### NC(=O)c1nc(-c2ccccc2)c[nH]1

ion formed                       atom  proton affinity (kJ/mol)
NC(=O)c1[nH]cc(-c2ccccc2)[nH+]1  N     919
NC(=[OH+])c1nc(-c2ccccc2)c[nH]1  O     875

### NC(=O)c1nc(Br)c[nH]1

ion formed                atom  proton affinity (kJ/mol)
NC(=O)c1[nH]cc(Br)[nH+]1  N     884
NC(=[OH+])c1nc(Br)c[nH]1  O     850

### NC(=O)c1nc(C(=O)O)c[nH]1

ion formed                     atom  proton affinity (kJ/mol)
NC(=O)c1[nH]cc(C(=O)O)[nH+]1   N     893
NC(=O)c1nc(C(O)=[OH+])c[nH]1   O     854
NC(=[OH+])c1nc(C(=O)O)c[nH]1   O     843
NC(=O)c1nc(C(=O)[OH2+])c[nH]1  O     766